## Electron affinities of radicals (calculated, gas phase, 298.15 K, machine-learned potential, ±0.02 eV)

radical	anion	electron affinity (eV)
CC1CCN(C[O])CC1	CC1CCN(C[O-])CC1	2.084